Geometry and vibrations of C[C@@H]1OC[C@H](C[C@@H](N)O)[C@@]2(NN)CC[C@@H](P(C)C)[C@H]12, C13H28N3O2P (calculated, isolated molecules, Å, at the energy minimum)

47
C13H28N3O2P
H -0.85 0.86 -2.79
H 0.37 2.12 1.85
P -1.31 3.15 -0.32
H -0.87 1.02 2.43
N -0.71 -1.72 0.40
C 2.26 -3.14 0.80
C -2.55 -0.04 -1.90
H 0.57 1.10 -1.04
H -1.11 -2.08 -0.46
H 2.51 -2.99 -1.29
C 0.25 -0.65 0.06
H -1.95 -2.16 1.88
C 1.72 -2.76 -0.58
O -0.52 -1.14 -2.43
H 3.77 -2.63 2.03
H -2.04 1.05 0.47
H 0.91 3.73 0.61
H -1.28 3.81 2.05
H -2.57 -1.04 0.87
H 0.32 4.90 -0.57
H 0.88 -3.41 -0.81
C -0.32 0.55 -0.72
H -2.93 3.53 1.45
N -1.72 -1.34 1.34
O 1.22 -3.23 1.77
H 2.96 -1.36 1.44
C 0.89 -1.16 -2.31
H 0.98 3.38 -1.13
H 1.23 -2.02 -2.89
H 2.24 -0.69 -0.71
H 2.69 -4.14 0.72
H -2.08 5.01 1.02
H 0.78 -0.65 2.18
C -1.03 1.43 0.31
N 3.34 -2.26 1.19
C 1.34 -1.29 -0.84
H 0.44 -2.81 1.37
C 0.39 3.84 -0.34
H -3.02 0.91 -1.67
C -0.21 1.23 1.60
H 1.31 -0.26 -2.77
H -2.83 -0.77 -1.14
H 1.75 0.41 1.16
C -1.05 0.12 -2.00
C -1.95 3.94 1.20
C 0.74 0.04 1.34
H -2.94 -0.40 -2.86

Harmonic vibrations (cm^-1): 45, 51, 73, 85, 110, 136, 142, 148, 170, 173, 191, 207, 217, 219, 236, 251, 266, 273, 277, 290, 309, 323, 334, 366, 390, 414, 434, 440, 462, 490, 500, 530, 565, 632, 669, 684, 707, 724, 733, 762, 792, 822, 824, 839, 855, 861, 876, 890, 904, 910, 939, 946, 963, 973, 980, 1004, 1019, 1036, 1040, 1047, 1086, 1093, 1112, 1119, 1135, 1143, 1168, 1184, 1189, 1201, 1214, 1233, 1240, 1264, 1281, 1296, 1305, 1307, 1316, 1320, 1326, 1329, 1340, 1343, 1356, 1365, 1377, 1389, 1397, 1402, 1407, 1428, 1432, 1465, 1467, 1478, 1479, 1480, 1488, 1494, 1502, 1505, 1508, 1516, 1531, 1672, 1684, 2976, 2993, 3002, 3027, 3030, 3034, 3036, 3045, 3046, 3050, 3058, 3064, 3085, 3105, 3114, 3115, 3116, 3121, 3122, 3123, 3130, 3134, 3466, 3489, 3505, 3509, 3565, 3588
Zero-point energy: 263.8 kcal/mol
Entropy at 298.15 K (vibrations below 60 cm^-1 counted as 60): 609.3 J/(mol K)
Rotational constants (GHz): 0.555, 0.238, 0.216